Conformers of CCO[C@@H]1CC[C@](OC)(S(N)(=O)=O)[C@@H]2SCC[C@H]21, calculated (isolated molecules, atoms numbered as in the SMILES, hydrogens last, machine-learned potential, ±0.4 kJ/mol):

| conformer | shape | relative energy (kJ/mol) |
| --- | --- | --- |
| 1 | C1-C2-O3-C4 -174°; C2-O3-C4-C5 -72°; C6-C7-O8-C9 -54°; C6-C7-S10-N11 161°; C7-S10-N11-H32 83°; O3 on C4 equatorial; O8 on C7 equatorial; S10 on C7 axial; S15 on C14 equatorial; C17 on C18 equatorial | 0.0 |
| 2 | C1-C2-O3-C4 -180°; C2-O3-C4-C5 -81°; C6-C7-O8-C9 -38°; C6-C7-S10-N11 168°; C7-S10-N11-H32 62° | 0.1 |
| 3 | C1-C2-O3-C4 -178°; C2-O3-C4-C5 -141°; C6-C7-O8-C9 44°; C6-C7-S10-N11 162°; C7-S10-N11-H32 63°; O3 on C4 equatorial; O8 on C7 equatorial; S10 on C7 axial; S15 on C14 equatorial; C17 on C18 equatorial | 0.7 |
| 4 | C1-C2-O3-C4 -176°; C2-O3-C4-C5 -74°; C6-C7-O8-C9 152°; C6-C7-S10-N11 164°; C7-S10-N11-H32 -134°; O3 on C4 equatorial; O8 on C7 equatorial; S10 on C7 axial; S15 on C14 equatorial; C17 on C18 equatorial | 5.4 |
| 5 | C1-C2-O3-C4 171°; C2-O3-C4-C5 56°; C6-C7-O8-C9 151°; C6-C7-S10-N11 164°; C7-S10-N11-H32 96°; O3 on C4 equatorial; O8 on C7 equatorial; S10 on C7 axial; S15 on C14 equatorial; C17 on C18 equatorial | 11.0 |